Computed geometry (isolated molecules, Å, at the energy minimum)

19
C6H10O3
H 0.319 1.133 -2.172
H 2.901 1.540 0.265
H -0.456 -1.168 1.988
H 0.235 2.566 -0.478
C -1.870 -1.949 0.559
C -0.475 -1.497 0.945
O 0.999 1.812 -2.250
O -0.670 0.114 -0.798
C 1.190 2.289 -0.935
H -1.873 -2.281 -0.482
H 1.990 -0.502 1.029
C 1.391 0.125 0.381
C 1.895 1.292 -0.050
O -2.831 -0.934 0.765
H 0.238 -2.323 0.868
C 0.030 -0.364 0.086
H -2.640 -0.251 0.116
H -2.168 -2.790 1.181
H 1.796 3.187 -1.018
SMILES: O=C(/C=C\CO)CCO

24
C8H12O3S
S -0.695 3.008 -0.605
H -2.398 3.883 0.698
H 2.316 -2.650 -0.790
H 0.429 -1.532 -2.240
C -2.074 2.866 0.486
O 0.348 3.684 0.101
C 0.206 -1.800 1.838
C 0.286 -0.673 -1.610
H 0.733 -3.338 -0.408
C 1.190 -1.535 0.697
H 0.656 -2.462 2.577
H -0.080 -0.875 2.333
H -2.860 2.305 -0.010
C -0.222 1.352 -0.865
H -1.745 2.375 1.397
C 1.602 -2.831 0.013
C 0.606 -0.584 -0.290
C -0.262 0.592 -1.988
O -1.157 3.482 -1.872
H -0.695 -2.279 1.453
O 0.299 0.658 0.182
H 2.064 -3.502 0.735
H 2.080 -1.058 1.116
H -0.625 0.912 -2.947
SMILES: CC(C)c1ccc(S(C)(=O)=O)o1

36
C17H12BF3O3
C -0.193 -3.064 -0.221
H 1.503 4.772 0.827
O -1.669 -5.676 -1.041
C -0.311 5.396 -0.135
C 2.552 -0.755 0.906
H 3.477 -3.311 0.821
O -0.852 6.481 -0.209
C -0.735 0.448 0.081
H -3.351 0.976 0.048
H -0.188 -7.546 -0.857
F -1.491 -2.944 -0.576
O 0.340 -6.792 -0.589
C -3.320 3.126 -0.054
H 1.976 -0.121 1.577
H -2.957 5.250 -0.151
C 0.392 -4.321 -0.234
H 2.228 -5.343 0.152
C 1.190 5.275 -0.088
C -2.525 4.261 -0.101
H 1.554 4.684 -0.928
C 1.817 -2.005 0.513
H 0.526 2.769 -0.014
C 1.738 -4.380 0.149
H -4.396 3.218 -0.066
C -1.347 1.736 0.025
H 1.622 6.269 -0.125
C -0.548 2.885 -0.022
C 0.470 -1.892 0.137
C -1.133 4.145 -0.084
C -0.200 -0.637 0.111
F 3.727 -1.059 1.509
H -2.084 -4.812 -1.048
C -2.738 1.865 0.010
F 2.854 -0.020 -0.200
C 2.443 -3.242 0.521
B -0.370 -5.634 -0.644
SMILES: CC(=O)c1cccc(C#Cc2c(C(F)F)ccc(B(O)O)c2F)c1

25
C11H10FNO2
C 1.430 1.073 0.348
H -3.103 -0.427 2.104
H -2.827 -2.409 -1.665
O -4.998 -1.725 1.459
C 3.296 2.560 0.834
H -0.832 0.500 1.804
H 4.582 1.402 -1.039
C 2.772 1.577 0.087
C 3.591 0.955 -1.001
N -4.413 -2.005 0.422
H 3.684 -0.122 -0.856
C 0.818 0.118 -0.374
C -0.524 -0.410 -0.127
H -0.542 -1.477 -1.989
O -4.868 -2.712 -0.465
H 4.290 2.940 0.644
C -1.258 -0.122 1.031
F 2.993 1.149 -2.243
C -1.100 -1.244 -1.092
C -2.373 -1.769 -0.925
H 0.916 1.532 1.185
C -2.529 -0.638 1.216
H 2.740 3.000 1.651
H 1.324 -0.291 -1.239
C -3.068 -1.454 0.230
SMILES: C=C(/C=C/c1ccc([N+](=O)[O-])cc1)CF